**Computed conformers (gas phase, atoms numbered as in the SMILES, hydrogens last, machine-learned potential, ±0.4 kJ/mol)**

**OB(O)N1[C@H](S)CC[C@](Cl)(C(F)(F)F)C[C@H]2C[C@H](Cl)CC[C@H]21**

{"conformer": "1", "shape": "H23-O1-B2-O3 -4°; O1-B2-O3-H24 172°; O1-B2-N4-C5 153°; N4-C5-S6-H26 54°; C8-C9-C11-F12 53°; C15 on C16 equatorial; Cl19 on C18 axial; N4 on C22 axial", "energy_above_the_lowest_kj_per_mol": 0.00}
{"conformer": "2", "shape": "H23-O1-B2-O3 166°; O1-B2-O3-H24 -11°; O1-B2-N4-C5 148°; N4-C5-S6-H26 154°; C8-C9-C11-F12 -64°; C15 on C16 equatorial; Cl19 on C18 axial; N4 on C22 axial", "energy_above_the_lowest_kj_per_mol": 38.13}

**OB(O)N1[C@H](S)CC[C@@](Cl)(C(F)(F)F)C[C@H]2C[C@H](Cl)CC[C@H]21**

{"conformer": "1", "shape": "H23-O1-B2-O3 11°; O1-B2-O3-H24 4°; O1-B2-N4-C5 5°; N4-C5-S6-H26 76°; C8-C9-C11-F12 -50°; C15 on C16 axial; Cl19 on C18 equatorial; N4 on C22 equatorial", "energy_above_the_lowest_kj_per_mol": 0.00}
{"conformer": "2", "shape": "H23-O1-B2-O3 -4°; O1-B2-O3-H24 174°; O1-B2-N4-C5 -2°; N4-C5-S6-H26 -172°; C8-C9-C11-F12 65°", "energy_above_the_lowest_kj_per_mol": 29.23}

**OB(O)N1[C@H](S)CC[C@@](Cl)(C(F)(F)F)C[C@@H]2C[C@H](Cl)CC[C@H]21**

{"conformer": "1", "shape": "H23-O1-B2-O3 2°; O1-B2-O3-H24 -175°; O1-B2-N4-C5 8°; N4-C5-S6-H26 -69°; C8-C9-C11-F12 -175°; C15 on C16 equatorial; Cl19 on C18 equatorial; N4 on C22 equatorial", "energy_above_the_lowest_kj_per_mol": 0.00}
{"conformer": "2", "shape": "H23-O1-B2-O3 5°; O1-B2-O3-H24 -174°; O1-B2-N4-C5 9°; N4-C5-S6-H26 172°; C8-C9-C11-F12 -54°; C15 on C16 equatorial; Cl19 on C18 equatorial; N4 on C22 equatorial", "energy_above_the_lowest_kj_per_mol": 9.75}
{"conformer": "3", "shape": "H23-O1-B2-O3 4°; O1-B2-O3-H24 9°; O1-B2-N4-C5 -176°; N4-C5-S6-H26 175°; C8-C9-C11-F12 -53°; C15 on C16 equatorial; Cl19 on C18 equatorial; N4 on C22 equatorial", "energy_above_the_lowest_kj_per_mol": 10.38}

**NN1CCO[C@H](c2ccccc2)C1**

{"conformer": "1", "shape": "H14-N1-N2-C3 -162°; O5-C6-C7-C8 149°; N1 on N2 equatorial; C7 on C6 equatorial", "energy_above_the_lowest_kj_per_mol": 0.00}
{"conformer": "2", "shape": "H14-N1-N2-C3 40°; O5-C6-C7-C8 149°; N1 on N2 equatorial; C7 on C6 equatorial", "energy_above_the_lowest_kj_per_mol": 0.71}
{"conformer": "3", "shape": "H14-N1-N2-C3 -69°; O5-C6-C7-C8 145°; N1 on N2 equatorial; C7 on C6 equatorial", "energy_above_the_lowest_kj_per_mol": 11.01}
{"conformer": "4", "shape": "H14-N1-N2-C3 -91°; O5-C6-C7-C8 149°; N1 on N2 axial; C7 on C6 equatorial", "energy_above_the_lowest_kj_per_mol": 13.78}
{"conformer": "5", "shape": "H14-N1-N2-C3 85°; O5-C6-C7-C8 -33°; N1 on N2 axial; C7 on C6 equatorial", "energy_above_the_lowest_kj_per_mol": 13.79}

**COc1ccc(CC(=O)O/N=C\[SiH3])cc1**

{"conformer": "1", "shape": "C1-O2-C3-C4 0°; C5-C6-C7-C8 70°; C6-C7-C8-O9 -115°; C7-C8-O10-N11 179°; C8-O10-N11-C12 163°", "energy_above_the_lowest_kj_per_mol": 0.00}
{"conformer": "2", "shape": "C1-O2-C3-C4 179°; C5-C6-C7-C8 -107°; C6-C7-C8-O9 -103°; C7-C8-O10-N11 -177°; C8-O10-N11-C12 170°", "energy_above_the_lowest_kj_per_mol": 0.44}
{"conformer": "3", "shape": "C1-O2-C3-C4 -179°; C5-C6-C7-C8 120°; C6-C7-C8-O9 102°; C7-C8-O10-N11 -6°; C8-O10-N11-C12 170°", "energy_above_the_lowest_kj_per_mol": 0.48}
{"conformer": "4", "shape": "C1-O2-C3-C4 -180°; C5-C6-C7-C8 -116°; C6-C7-C8-O9 -100°; C7-C8-O10-N11 6°; C8-O10-N11-C12 -175°", "energy_above_the_lowest_kj_per_mol": 0.51}
{"conformer": "5", "shape": "C1-O2-C3-C4 -2°; C5-C6-C7-C8 115°; C6-C7-C8-O9 97°; C7-C8-O10-N11 -5°; C8-O10-N11-C12 174°", "energy_above_the_lowest_kj_per_mol": 0.91}

**COCCO[SiH2]Cc1ccccc1**

{"conformer": "1", "shape": "C1-O2-C3-C4 165°; O2-C3-C4-O5 -70°; C3-C4-O5-Si6 56°; C4-O5-Si6-C7 52°; O5-Si6-C7-C8 178°", "energy_above_the_lowest_kj_per_mol": 0.00}
{"conformer": "2", "shape": "C1-O2-C3-C4 176°; O2-C3-C4-O5 -68°; C3-C4-O5-Si6 89°; C4-O5-Si6-C7 -134°; O5-Si6-C7-C8 61°", "energy_above_the_lowest_kj_per_mol": 0.41}
{"conformer": "3", "shape": "C1-O2-C3-C4 -164°; O2-C3-C4-O5 66°; C3-C4-O5-Si6 -61°; C4-O5-Si6-C7 -160°; O5-Si6-C7-C8 -178°", "energy_above_the_lowest_kj_per_mol": 0.62}
{"conformer": "4", "shape": "C1-O2-C3-C4 81°; O2-C3-C4-O5 64°; C3-C4-O5-Si6 -72°; C4-O5-Si6-C7 100°; O5-Si6-C7-C8 -176°", "energy_above_the_lowest_kj_per_mol": 3.30}
{"conformer": "5", "shape": "C1-O2-C3-C4 175°; O2-C3-C4-O5 -69°; C3-C4-O5-Si6 106°; C4-O5-Si6-C7 90°; O5-Si6-C7-C8 -58°", "energy_above_the_lowest_kj_per_mol": 3.94}